Calculated conformers of c1ccc(COCOCc2ccco2)cc1 (gas phase, atoms numbered as in the SMILES, hydrogens last, from a machine-learned potential, ±0.4 kJ/mol):

conformer: shape | energy above the lowest (kJ/mol)
1: C3-C4-C5-O6 65°; C4-C5-O6-C7 65°; C5-O6-C7-O8 63°; O6-C7-O8-C9 64°; C7-O8-C9-C10 68° | 0.0
2: C3-C4-C5-O6 -62°; C4-C5-O6-C7 -92°; C5-O6-C7-O8 64°; O6-C7-O8-C9 67°; C7-O8-C9-C10 176° | 0.3
3: C3-C4-C5-O6 34°; C4-C5-O6-C7 -177°; C5-O6-C7-O8 -65°; O6-C7-O8-C9 -61°; C7-O8-C9-C10 -64° | 2.2
4: C3-C4-C5-O6 -56°; C4-C5-O6-C7 -65°; C5-O6-C7-O8 -64°; O6-C7-O8-C9 -64°; C7-O8-C9-C10 96° | 2.4